Bond strengths of C1CC2CCC2S1, calculated (gas phase, 298.15 K, from a machine-learned potential, ±0.4 kcal/mol)

bond: radicals formed, bond dissociation enthalpy (kcal/mol)
C-H: C1C[C]2CCC2S1 + [H], 100.9
C-H: [CH]1CC2SCCC12 + [H], 99.2
C-H: [CH]1CSC2CCC12 + [H], 98.4
C-H: [CH]1CC2CCSC12 + [H], 98.3
C-H: C1CC2CC[C]2S1 + [H], 97.0
C-H: [CH]1CC2CCC2S1 + [H], 91.8